## Bonds broken and formed (calculated, isolated molecules, 298.15 K, bond dissociation enthalpies in kJ/mol, ±3 kJ/mol)

NCc1ccc2c(C3CC3)c[nH]c2c1 + Cl → NCc1ccc2c(Cl)c[nH]c2c1 + C1CC1
Broken: C-C in NCc1ccc2c(C3CC3)c[nH]c2c1 498.8, Cl-H in Cl 431.1
Formed: C-Cl in NCc1ccc2c(Cl)c[nH]c2c1 427.1, C-H in C1CC1 454.7
ΔH = 929.9 - 881.8 = 48.1 kJ/mol